Calculated forces (±0.009 eV/Å), one bond to hydrogen stretched or pressed. Atoms in the order of the SMILES, hydrogens last

| molecule | bond | relaxed length (Å) | length (Å) | force on H, away from its neighbour (eV/Å) | energy above the relaxed shape (eV) |
| --- | --- | --- | --- | --- | --- |
| F[C@@H]1CS1 | C3–H7 | 1.080 | 1.404 | -4.648 | 1.024 |